Enthalpies of isomers of C8H8O2S (calculated, isolated molecules, 298.15 K, from a machine-learned potential, ±0.9 kJ/mol)

isomer: ΔH relative to the lowest isomer listed (kJ/mol)
- O=C/C=C\[C@H](O)c1cccs1: 10
- O=C/C=C/[C@H](O)c1cccs1: 0